# Electron affinities of radicals, calculated (gas phase, 298.15 K, from a machine-learned potential, ±0.5 kcal/mol)

radical	anion	electron affinity (kcal/mol)
NCN1CC[N]CC1	NCN1CC[N-]CC1	22.3
[NH]CN1CCNCC1	[NH-]CN1CCNCC1	25.9